## Calculated bonds broken and formed (isolated molecules, 298.15 K, bond dissociation enthalpies in kJ/mol, from a machine-learned potential, ±2 kJ/mol)

C=CC1CC1S(C)=O + BrBr (bromine) → CS(=O)C1CC1Br + C=CBr: ΔH -4.2 kJ/mol
  broken: C-C in C=CC1CC1S(C)=O 460.8, Br-Br in BrBr (bromine) 192.5
  formed: C-Br in CS(=O)C1CC1Br 323.6, C-Br in C=CBr 333.9